Calculated conformers (gas phase, atoms numbered as in the SMILES, hydrogens last, ±0.4 kJ/mol):

**C=CCOCCc1ccccc1**

| conformer | shape | ΔE (kJ/mol) |
| --- | --- | --- |
| 1 | C1-C2-C3-O4 9°; C2-C3-O4-C5 82°; C3-O4-C5-C6 -170°; O4-C5-C6-C7 67°; C5-C6-C7-C8 -89° | 0.00 |
| 2 | C1-C2-C3-O4 0°; C2-C3-O4-C5 -180°; C3-O4-C5-C6 180°; O4-C5-C6-C7 -180°; C5-C6-C7-C8 -88° | 1.62 |
| 3 | C1-C2-C3-O4 -124°; C2-C3-O4-C5 71°; C3-O4-C5-C6 178°; O4-C5-C6-C7 -178°; C5-C6-C7-C8 -94° | 1.97 |
| 4 | C1-C2-C3-O4 -125°; C2-C3-O4-C5 70°; C3-O4-C5-C6 179°; O4-C5-C6-C7 180°; C5-C6-C7-C8 97° | 1.99 |
| 5 | C1-C2-C3-O4 -125°; C2-C3-O4-C5 73°; C3-O4-C5-C6 -170°; O4-C5-C6-C7 69°; C5-C6-C7-C8 -82° | 2.44 |

**CCCOC(=O)COC(C)=O**

| conformer | shape | ΔE (kJ/mol) |
| --- | --- | --- |
| 1 | C1-C2-C3-O4 -60°; C2-C3-O4-C5 -82°; C3-O4-C5-O6 -2°; O4-C5-C7-O8 -171°; C5-C7-O8-C9 71° | 0.00 |
| 2 | C1-C2-C3-O4 64°; C2-C3-O4-C5 -177°; C3-O4-C5-O6 -1°; O4-C5-C7-O8 -174°; C5-C7-O8-C9 72° | 0.65 |
| 3 | C1-C2-C3-O4 -60°; C2-C3-O4-C5 -82°; C3-O4-C5-O6 -3°; O4-C5-C7-O8 -7°; C5-C7-O8-C9 -72° | 1.01 |
| 4 | C1-C2-C3-O4 180°; C2-C3-O4-C5 -180°; C3-O4-C5-O6 0°; O4-C5-C7-O8 -175°; C5-C7-O8-C9 73° | 1.03 |
| 5 | C1-C2-C3-O4 -178°; C2-C3-O4-C5 -84°; C3-O4-C5-O6 0°; O4-C5-C7-O8 174°; C5-C7-O8-C9 -73° | 1.03 |

**CSc1cc2cc(C)c(CN)cc2c(S(N)(=O)=O)n1**

| conformer | shape | ΔE (kJ/mol) |
| --- | --- | --- |
| 1 | C1-S2-C3-C4 179°; C7-C9-C10-N11 180°; C9-C10-N11-H30 60°; C13-C14-S15-N16 178°; C14-S15-N16-H33 63° | 0.00 |
| 2 | C1-S2-C3-C4 179°; C7-C9-C10-N11 -73°; C9-C10-N11-H30 -63°; C13-C14-S15-N16 179°; C14-S15-N16-H33 -112° | 10.08 |
| 3 | C1-S2-C3-C4 178°; C7-C9-C10-N11 -72°; C9-C10-N11-H30 -63°; C13-C14-S15-N16 -146°; C14-S15-N16-H33 140° | 10.50 |
| 4 | C1-S2-C3-C4 -176°; C7-C9-C10-N11 72°; C9-C10-N11-H30 -180°; C13-C14-S15-N16 -71°; C14-S15-N16-H33 130° | 12.59 |
| 5 | C1-S2-C3-C4 -176°; C7-C9-C10-N11 82°; C9-C10-N11-H30 57°; C13-C14-S15-N16 -70°; C14-S15-N16-H33 130° | 16.93 |

**OB(O)C=C=CCl**

| conformer | shape | ΔE (kJ/mol) |
| --- | --- | --- |
| 1 | H8-O1-B2-O3 0°; O1-B2-O3-H9 -179°; O1-B2-C4-C5 -179° | 0.00 |
| 2 | H8-O1-B2-O3 180°; O1-B2-O3-H9 -1°; O1-B2-C4-C5 178° | 9.35 |
| 3 | H8-O1-B2-O3 -180°; O1-B2-O3-H9 179°; O1-B2-C4-C5 178° | 10.67 |

**C=CCN(C)[C@H]1CC[C@H]2C[C@H](C)SC[C@@H]2C1**

| conformer | shape | ΔE (kJ/mol) |
| --- | --- | --- |
| 1 | C1-C2-C3-N4 -12°; C2-C3-N4-C5 -82°; C3-N4-C6-C7 168°; N4 on C6 axial; C10 on C9 equatorial; C14 on C15 equatorial; C8 on C9 equatorial; C12 on C11 axial; C16 on C15 equatorial | 0.00 |
| 2 | C1-C2-C3-N4 -126°; C2-C3-N4-C5 70°; C3-N4-C6-C7 -54°; N4 on C6 axial; C10 on C9 equatorial; C14 on C15 equatorial; C8 on C9 equatorial; C12 on C11 axial; C16 on C15 equatorial | 14.95 |
| 3 | C1-C2-C3-N4 12°; C2-C3-N4-C5 78°; C3-N4-C6-C7 168°; N4 on C6 axial; C10 on C9 equatorial; C14 on C15 equatorial; C8 on C9 equatorial; C12 on C11 axial; C16 on C15 equatorial | 17.92 |
| 4 | C1-C2-C3-N4 130°; C2-C3-N4-C5 172°; C3-N4-C6-C7 175° | 19.57 |
| 5 | C1-C2-C3-N4 -127°; C2-C3-N4-C5 -167°; C3-N4-C6-C7 78° | 20.26 |

**C=CCN(C)[C@H]1CC[C@H]2C[C@@H](C)SC[C@H]2C1**

| conformer | shape | ΔE (kJ/mol) |
| --- | --- | --- |
| 1 | C1-C2-C3-N4 127°; C2-C3-N4-C5 -70°; C3-N4-C6-C7 71° | 0.00 |
| 2 | C1-C2-C3-N4 124°; C2-C3-N4-C5 -74°; C3-N4-C6-C7 164° | 2.32 |
| 3 | C1-C2-C3-N4 -11°; C2-C3-N4-C5 -80°; C3-N4-C6-C7 -72° | 2.39 |
| 4 | C1-C2-C3-N4 -12°; C2-C3-N4-C5 -79°; C3-N4-C6-C7 68° | 3.06 |
| 5 | C1-C2-C3-N4 -114°; C2-C3-N4-C5 67°; C3-N4-C6-C7 -172° | 5.27 |